**Conformers (computed, isolated molecules, atoms numbered as in the SMILES, hydrogens last, ±0.1 kcal/mol)**

CC/C=C/[C@H](O)SC

conformer: shape | energy above the lowest (kcal/mol)
1: C1-C2-C3-C4 -118°; C3-C4-C5-O6 7°; C4-C5-O6-H17 -172°; C4-C5-S7-C8 58° | 0.00
2: C1-C2-C3-C4 -119°; C3-C4-C5-O6 -1°; C4-C5-O6-H17 -67°; C4-C5-S7-C8 -169° | 0.42
3: C1-C2-C3-C4 -1°; C3-C4-C5-O6 -2°; C4-C5-O6-H17 -67°; C4-C5-S7-C8 -170° | 0.45
4: C1-C2-C3-C4 118°; C3-C4-C5-O6 -2°; C4-C5-O6-H17 -67°; C4-C5-S7-C8 -170° | 0.46
5: C1-C2-C3-C4 -1°; C3-C4-C5-O6 -120°; C4-C5-O6-H17 -65°; C4-C5-S7-C8 -176° | 1.30

CC/C=C\[C@H](O)SC

1: C1-C2-C3-C4 -111°; C3-C4-C5-O6 -163°; C4-C5-O6-H17 -173°; C4-C5-S7-C8 52° | 0.00
2: C1-C2-C3-C4 -110°; C3-C4-C5-O6 -154°; C4-C5-O6-H17 -65°; C4-C5-S7-C8 -176° | 0.13
3: C1-C2-C3-C4 118°; C3-C4-C5-O6 -157°; C4-C5-O6-H17 -173°; C4-C5-S7-C8 51° | 0.38
4: C1-C2-C3-C4 110°; C3-C4-C5-O6 -66°; C4-C5-O6-H17 -56°; C4-C5-S7-C8 -175° | 0.77
5: C1-C2-C3-C4 -101°; C3-C4-C5-O6 23°; C4-C5-O6-H17 -174°; C4-C5-S7-C8 60° | 0.79

CC/C=C/[C@H](O)[N+](=O)[O-]

1: C1-C2-C3-C4 -1°; C3-C4-C5-O6 -5°; C4-C5-O6-H18 -77°; C4-C5-N7-O8 -77° | 0.00
2: C1-C2-C3-C4 -119°; C3-C4-C5-O6 -5°; C4-C5-O6-H18 -78°; C4-C5-N7-O8 100° | 0.09
3: C1-C2-C3-C4 117°; C3-C4-C5-O6 -6°; C4-C5-O6-H18 -76°; C4-C5-N7-O8 -77° | 0.14
4: C1-C2-C3-C4 121°; C3-C4-C5-O6 -126°; C4-C5-O6-H18 -71°; C4-C5-N7-O8 -88° | 0.64
5: C1-C2-C3-C4 1°; C3-C4-C5-O6 121°; C4-C5-O6-H18 -60°; C4-C5-N7-O8 -88° | 0.98

CN(C)[C@H](O)/C=C/C(F)(F)F

1: C1-N2-C4-O5 -67°; N2-C4-O5-H19 73°; N2-C4-C6-C7 133°; C6-C7-C8-F9 -3° | 0.00
2: C1-N2-C4-O5 71°; N2-C4-O5-H19 44°; N2-C4-C6-C7 121°; C6-C7-C8-F9 -122° | 0.29
3: C1-N2-C4-O5 -67°; N2-C4-O5-H19 159°; N2-C4-C6-C7 120°; C6-C7-C8-F9 -3° | 0.85
4: C1-N2-C4-O5 -70°; N2-C4-O5-H19 -75°; N2-C4-C6-C7 -19°; C6-C7-C8-F9 -118° | 1.11
5: C1-N2-C4-O5 -64°; N2-C4-O5-H19 -49°; N2-C4-C6-C7 -128°; C6-C7-C8-F9 -119° | 1.41

CN(C)[C@H](O)/C=C/C(F)F

1: C1-N2-C4-O5 -163°; N2-C4-O5-H18 46°; N2-C4-C6-C7 -100°; C6-C7-C8-F9 -121° | 0.00
2: C1-N2-C4-O5 71°; N2-C4-O5-H18 45°; N2-C4-C6-C7 126°; C6-C7-C8-F9 -121° | 0.65
3: C1-N2-C4-O5 63°; N2-C4-O5-H18 -70°; N2-C4-C6-C7 141°; C6-C7-C8-F9 -8° | 0.74
4: C1-N2-C4-O5 -163°; N2-C4-O5-H18 45°; N2-C4-C6-C7 -102°; C6-C7-C8-F9 124° | 1.00
5: C1-N2-C4-O5 -70°; N2-C4-O5-H18 -78°; N2-C4-C6-C7 -18°; C6-C7-C8-F9 -125° | 1.15

CN(C)[C@H](O)/C=C\C(F)F

1: C1-N2-C4-O5 -68°; N2-C4-O5-H18 69°; N2-C4-C6-C7 -48°; C6-C7-C8-F9 -137° | 0.00
2: C1-N2-C4-O5 -66°; N2-C4-O5-H18 172°; N2-C4-C6-C7 117°; C6-C7-C8-F9 80° | 0.33
3: C1-N2-C4-O5 73°; N2-C4-O5-H18 41°; N2-C4-C6-C7 118°; C6-C7-C8-F9 -101° | 0.39
4: C1-N2-C4-O5 -66°; N2-C4-O5-H18 -72°; N2-C4-C6-C7 -51°; C6-C7-C8-F9 -59° | 1.30